# Conformers (calculated, gas phase, atoms numbered as in the SMILES, hydrogens last, from a machine-learned potential, ±0.1 kcal/mol)

## COC/C=N/CC1CC1

conformer: shape | energy above the lowest (kcal/mol)
- 1: C1-O2-C3-C4 -71°; O2-C3-C4-N5 125°; C4-N5-C6-C7 115°; N5-C6-C7-C8 -153° | 0.00
- 2: C1-O2-C3-C4 -72°; O2-C3-C4-N5 132°; C4-N5-C6-C7 -114°; N5-C6-C7-C8 155° | 0.25
- 3: C1-O2-C3-C4 179°; O2-C3-C4-N5 144°; C4-N5-C6-C7 -115°; N5-C6-C7-C8 156° | 0.32
- 4: C1-O2-C3-C4 177°; O2-C3-C4-N5 140°; C4-N5-C6-C7 117°; N5-C6-C7-C8 -154° | 0.32
- 5: C1-O2-C3-C4 -70°; O2-C3-C4-N5 132°; C4-N5-C6-C7 127°; N5-C6-C7-C8 36° | 0.56

## COC/C=N/CC=O

- 1: C1-O2-C3-C4 -177°; O2-C3-C4-N5 -140°; C4-N5-C6-C7 128°; N5-C6-C7-O8 -150° | 0.00
- 2: C1-O2-C3-C4 72°; O2-C3-C4-N5 -132°; C4-N5-C6-C7 -129°; N5-C6-C7-O8 147° | 0.00
- 3: C1-O2-C3-C4 -70°; O2-C3-C4-N5 127°; C4-N5-C6-C7 88°; N5-C6-C7-O8 -19° | 0.35
- 4: C1-O2-C3-C4 -178°; O2-C3-C4-N5 -142°; C4-N5-C6-C7 87°; N5-C6-C7-O8 -18° | 0.87

17
COC/C=N/CC=O conformer 1, 0.00 kcal/mol
C 1.513 -2.951 -0.896
O 1.442 -1.565 -0.652
C 0.133 -1.170 -0.315
C 0.135 0.314 -0.137
N -0.531 0.862 0.791
C -0.502 2.309 0.855
C -1.912 2.849 0.913
O -2.231 3.919 0.459
H 0.853 -3.239 -1.720
H 1.235 -3.523 -0.007
H 2.541 -3.180 -1.163
H -0.561 -1.437 -1.124
H -0.213 -1.650 0.605
H 0.730 0.884 -0.857
H 0.035 2.788 0.032
H -0.025 2.596 1.797
H -2.642 2.193 1.417

17
COC/C=N/CC=O conformer 2, 0.00 kcal/mol
C -1.238 0.263 2.273
O -2.137 0.541 1.217
C -1.485 1.118 0.108
C -0.646 0.114 -0.625
N 0.552 0.366 -0.954
C 1.265 -0.666 -1.679
C 2.594 -0.935 -1.012
O 3.114 -2.021 -0.988
H -0.479 -0.467 1.979
H -1.825 -0.142 3.091
H -0.734 1.175 2.604
H -2.275 1.478 -0.552
H -0.856 1.963 0.403
H -1.128 -0.843 -0.855
H 1.492 -0.283 -2.679
H 0.716 -1.606 -1.783
H 3.070 -0.055 -0.548

17
COC/C=N/CC=O conformer 3, 0.35 kcal/mol
C 1.175 -0.858 1.938
O 2.043 0.039 1.265
C 1.338 1.126 0.708
C 0.493 0.685 -0.450
N -0.745 0.953 -0.507
C -1.469 0.412 -1.632
C -1.989 -0.980 -1.348
O -1.574 -1.695 -0.474
H 0.649 -0.347 2.750
H 1.799 -1.645 2.352
H 0.436 -1.294 1.263
H 0.699 1.616 1.449
H 2.094 1.833 0.363
H 1.007 0.103 -1.224
H -0.859 0.325 -2.542
H -2.318 1.051 -1.873
H -2.780 -1.325 -2.037

17
COC/C=N/CC=O conformer 4, 0.87 kcal/mol
C -0.683 0.112 3.307
O 0.116 -0.021 2.154
C -0.631 0.205 0.981
C 0.268 -0.012 -0.189
N 0.188 0.722 -1.219
C 1.028 0.353 -2.331
C 0.373 -0.672 -3.231
O -0.557 -1.365 -2.908
H -1.096 1.122 3.386
H -1.510 -0.605 3.297
H -0.048 -0.084 4.165
H -1.470 -0.502 0.924
H -1.037 1.220 0.948
H 0.975 -0.844 -0.104
H 1.261 1.232 -2.932
H 1.986 -0.090 -2.020
H 0.837 -0.772 -4.228

## COC/C=N/CCN

- 1: C1-O2-C3-C4 -68°; O2-C3-C4-N5 134°; C4-N5-C6-C7 123°; N5-C6-C7-N8 -61°; C6-C7-N8-H19 68° | 0.00
- 2: C1-O2-C3-C4 -177°; O2-C3-C4-N5 -132°; C4-N5-C6-C7 -115°; N5-C6-C7-N8 66°; C6-C7-N8-H19 176° | 0.33
- 3: C1-O2-C3-C4 177°; O2-C3-C4-N5 141°; C4-N5-C6-C7 127°; N5-C6-C7-N8 61°; C6-C7-N8-H19 -52° | 0.80
- 4: C1-O2-C3-C4 -69°; O2-C3-C4-N5 126°; C4-N5-C6-C7 107°; N5-C6-C7-N8 -70°; C6-C7-N8-H19 169° | 0.92
- 5: C1-O2-C3-C4 -178°; O2-C3-C4-N5 -139°; C4-N5-C6-C7 107°; N5-C6-C7-N8 -70°; C6-C7-N8-H19 -75° | 1.66

## COC/C=N/CN

- 1: C1-O2-C3-C4 -179°; O2-C3-C4-N5 -142°; C4-N5-C6-N7 -127°; N5-C6-N7-H16 -56° | 0.00
- 2: C1-O2-C3-C4 -71°; O2-C3-C4-N5 134°; C4-N5-C6-N7 126°; N5-C6-N7-H16 -61° | 0.12
- 3: C1-O2-C3-C4 -75°; O2-C3-C4-N5 2°; C4-N5-C6-N7 -126°; N5-C6-N7-H16 -57° | 1.50
- 4: C1-O2-C3-C4 72°; O2-C3-C4-N5 -126°; C4-N5-C6-N7 -121°; N5-C6-N7-H16 -59° | 2.26
- 5: C1-O2-C3-C4 -72°; O2-C3-C4-N5 128°; C4-N5-C6-N7 -121°; N5-C6-N7-H16 -57° | 2.54

17
COC/C=N/CN conformer 1, 0.00 kcal/mol
C 0.399 0.568 3.237
O -0.158 0.673 1.947
C 0.740 0.219 0.960
C 0.088 0.391 -0.373
N 0.234 -0.466 -1.293
C -0.424 -0.183 -2.566
N -1.265 -1.265 -3.019
H 0.642 -0.471 3.478
H 1.309 1.169 3.323
H -0.342 0.935 3.940
H 1.667 0.809 0.995
H 1.002 -0.833 1.106
H -0.508 1.303 -0.501
H 0.359 -0.024 -3.307
H -1.029 0.728 -2.505
H -0.719 -2.114 -3.083
H -1.993 -1.440 -2.338

17
COC/C=N/CN conformer 2, 0.12 kcal/mol
C 1.861 -0.953 -1.482
O 1.897 0.459 -1.516
C 1.455 1.027 -0.302
C -0.024 0.862 -0.111
N -0.515 0.463 0.988
C -1.971 0.365 1.062
N -2.428 -0.935 1.492
H 2.252 -1.303 -2.432
H 0.843 -1.330 -1.351
H 2.482 -1.339 -0.668
H 1.975 0.595 0.558
H 1.695 2.088 -0.363
H -0.651 1.109 -0.978
H -2.432 0.595 0.095
H -2.309 1.104 1.786
H -2.117 -1.642 0.838
H -2.010 -1.163 2.385

17
COC/C=N/CN conformer 3, 1.50 kcal/mol
C 1.502 -0.713 -1.756
O 0.202 -0.384 -2.204
C -0.271 0.813 -1.666
C -0.708 0.757 -0.228
N -0.633 -0.282 0.490
C -1.117 -0.165 1.863
N -0.141 -0.564 2.849
H 2.212 0.077 -2.024
H 1.520 -0.874 -0.679
H 1.785 -1.630 -2.263
H 0.476 1.615 -1.762
H -1.133 1.113 -2.265
H -1.113 1.703 0.161
H -1.981 -0.822 1.956
H -1.438 0.859 2.084
H 0.151 -1.516 2.672
H 0.686 0.014 2.772

17
COC/C=N/CN conformer 4, 2.26 kcal/mol
C 0.262 0.946 2.359
O -0.724 1.699 1.677
C -0.452 1.792 0.295
C -0.683 0.478 -0.392
N 0.217 -0.069 -1.096
C -0.105 -1.345 -1.705
N 0.857 -2.320 -1.216
H 0.322 -0.079 1.984
H 1.245 1.412 2.254
H -0.022 0.930 3.406
H 0.575 2.117 0.108
H -1.142 2.540 -0.096
H -1.660 0.012 -0.225
H -1.110 -1.688 -1.435
H -0.070 -1.195 -2.789
H 1.790 -2.017 -1.465
H 0.702 -3.214 -1.663

## COC/C=N\CN

- 1: C1-O2-C3-C4 180°; O2-C3-C4-N5 -180°; C4-N5-C6-N7 178°; N5-C6-N7-H16 58° | 0.00
- 2: C1-O2-C3-C4 76°; O2-C3-C4-N5 -174°; C4-N5-C6-N7 -180°; N5-C6-N7-H16 -58° | 0.78
- 3: C1-O2-C3-C4 -177°; O2-C3-C4-N5 61°; C4-N5-C6-N7 -98°; N5-C6-N7-H16 62° | 1.31
- 4: C1-O2-C3-C4 65°; O2-C3-C4-N5 47°; C4-N5-C6-N7 156°; N5-C6-N7-H16 -61° | 1.55
- 5: C1-O2-C3-C4 -178°; O2-C3-C4-N5 58°; C4-N5-C6-N7 153°; N5-C6-N7-H16 55° | 1.67

17
COC/C=N\CN conformer 1, 0.00 kcal/mol
C -0.690 -2.983 -0.673
O -0.837 -1.673 -1.172
C -0.260 -0.724 -0.313
C -0.455 0.634 -0.922
N -0.067 1.741 -0.433
C 0.641 1.702 0.846
N 1.077 2.996 1.306
H 0.366 -3.247 -0.565
H -1.156 -3.654 -1.387
H -1.180 -3.092 0.299
H 0.811 -0.927 -0.172
H -0.725 -0.765 0.682
H -0.983 0.642 -1.872
H 1.519 1.056 0.762
H -0.011 1.270 1.610
H 0.276 3.607 1.397
H 1.673 3.418 0.606

17
COC/C=N\CN conformer 2, 0.78 kcal/mol
C 1.899 1.710 1.346
O 1.682 1.665 -0.049
C 0.914 0.547 -0.422
C -0.547 0.735 -0.091
N -1.472 -0.128 -0.207
C -1.100 -1.456 -0.697
N -2.214 -2.365 -0.801
H 2.468 0.837 1.678
H 0.958 1.747 1.901
H 2.469 2.611 1.552
H 1.301 -0.365 0.049
H 1.029 0.430 -1.501
H -0.818 1.731 0.256
H -0.642 -1.366 -1.685
H -0.358 -1.902 -0.031
H -2.652 -2.467 0.106
H -2.917 -1.965 -1.407

17
COC/C=N\CN conformer 3, 1.31 kcal/mol
C 2.273 -0.262 -0.480
O 1.092 0.220 0.126
C 0.475 -0.778 0.913
C -0.813 -0.225 1.482
N -1.816 0.198 0.827
C -1.759 0.182 -0.639
N -1.407 1.471 -1.190
H 2.998 -0.582 0.273
H 2.693 0.552 -1.062
H 2.056 -1.106 -1.142
H 1.138 -1.077 1.730
H 0.275 -1.669 0.304
H -0.876 -0.171 2.566
H -1.050 -0.555 -1.020
H -2.754 -0.087 -0.987
H -0.480 1.714 -0.864
H -2.045 2.174 -0.839

17
COC/C=N\CN conformer 4, 1.55 kcal/mol
C -1.812 0.526 1.238
O -0.428 0.447 1.507
C 0.077 -0.853 1.312
C 0.015 -1.339 -0.125
N 0.363 -0.705 -1.169
C 0.920 0.643 -1.047
N 1.749 1.001 -2.173
H -2.372 -0.182 1.857
H -2.028 0.322 0.186
H -2.125 1.537 1.479
H -0.461 -1.567 1.946
H 1.117 -0.829 1.643
H -0.364 -2.349 -0.271
H 0.090 1.347 -0.986
H 1.506 0.756 -0.134
H 2.531 0.362 -2.236
H 1.222 0.883 -3.028

## COC/C=N\COC

- 1: C1-O2-C3-C4 -178°; O2-C3-C4-N5 164°; C4-N5-C6-O7 36°; N5-C6-O7-C8 73° | 0.00
- 2: C1-O2-C3-C4 -179°; O2-C3-C4-N5 180°; C4-N5-C6-O7 1°; N5-C6-O7-C8 -180° | 0.59
- 3: C1-O2-C3-C4 67°; O2-C3-C4-N5 44°; C4-N5-C6-O7 156°; N5-C6-O7-C8 67° | 0.90
- 4: C1-O2-C3-C4 81°; O2-C3-C4-N5 169°; C4-N5-C6-O7 29°; N5-C6-O7-C8 76° | 1.10
- 5: C1-O2-C3-C4 -66°; O2-C3-C4-N5 -44°; C4-N5-C6-O7 -166°; N5-C6-O7-C8 66° | 1.17

19
COC/C=N\COC conformer 1, 0.00 kcal/mol
C 0.361 -2.233 -2.215
O -0.703 -1.607 -1.537
C -0.227 -0.731 -0.542
C -1.442 -0.153 0.136
N -1.531 0.462 1.243
C -0.339 0.689 2.040
O 0.847 0.958 1.331
C 0.843 2.255 0.766
H -0.071 -2.878 -2.974
H 1.011 -1.495 -2.695
H 0.965 -2.835 -1.530
H 0.407 -1.259 0.178
H 0.386 0.062 -0.987
H -2.366 -0.324 -0.413
H -0.555 1.520 2.714
H -0.151 -0.206 2.635
H 1.798 2.389 0.268
H 0.035 2.373 0.040
H 0.730 3.015 1.543

19
COC/C=N\COC conformer 2, 0.59 kcal/mol
C 0.653 -2.374 -2.223
O 1.345 -1.871 -1.106
C 0.617 -0.838 -0.477
C 1.468 -0.378 0.681
N 1.281 0.522 1.554
C 0.123 1.350 1.625
O -0.857 1.100 0.638
C -1.953 1.975 0.788
H 1.264 -3.160 -2.657
H -0.317 -2.789 -1.934
H 0.489 -1.591 -2.970
H 0.430 -0.016 -1.174
H -0.354 -1.201 -0.130
H 2.403 -0.931 0.755
H -0.315 1.212 2.620
H 0.462 2.390 1.552
H -2.674 1.728 0.015
H -2.422 1.855 1.769
H -1.644 3.018 0.673

19
COC/C=N\COC conformer 3, 0.90 kcal/mol
C 2.229 0.837 0.743
O 0.977 1.355 1.143
C 0.325 2.031 0.094
C -0.111 1.133 -1.048
N -0.676 0.000 -0.962
C -0.984 -0.556 0.343
O -2.039 -1.468 0.243
C -1.682 -2.627 -0.483
H 2.884 1.636 0.382
H 2.675 0.375 1.618
H 2.119 0.087 -0.045
H -0.556 2.503 0.534
H 0.967 2.823 -0.306
H 0.065 1.514 -2.053
H -1.307 0.203 1.055
H -0.085 -1.048 0.733
H -2.549 -3.279 -0.482
H -1.406 -2.381 -1.508
H -0.844 -3.140 -0.000

19
COC/C=N\COC conformer 4, 1.10 kcal/mol
C -1.824 -2.226 -0.558
O -1.666 -1.624 0.706
C -0.614 -0.682 0.712
C -1.094 0.632 0.130
N -0.542 1.776 0.116
C 0.769 1.980 0.694
O 1.651 0.884 0.690
C 2.198 0.650 -0.592
H -2.063 -1.493 -1.334
H -2.644 -2.934 -0.479
H -0.914 -2.758 -0.851
H -0.315 -0.539 1.749
H 0.253 -1.072 0.173
H -2.100 0.579 -0.285
H 0.630 2.267 1.737
H 1.227 2.817 0.161
H 2.877 -0.193 -0.504
H 1.420 0.412 -1.323
H 2.751 1.524 -0.943